## Conformers of CC(=O)NC[P@](C)CNc1cc(F)ccc1NO, calculated (gas phase, atoms numbered as in the SMILES, hydrogens last, machine-learned potential, ±0.1 kcal/mol)

conformer	shape	relative energy (kcal/mol)
1	C1-C2-N4-C5 -179°; C2-N4-C5-P6 -101°; N4-C5-P6-C7 62°; C5-P6-C8-N9 -61°; P6-C8-N9-C10 -179°	0.00
2	C1-C2-N4-C5 179°; C2-N4-C5-P6 97°; N4-C5-P6-C7 -32°; C5-P6-C8-N9 50°; P6-C8-N9-C10 -171°; hydrogen bond N17-H···O3 2.19 Å	0.40
3	C1-C2-N4-C5 179°; C2-N4-C5-P6 95°; N4-C5-P6-C7 49°; C5-P6-C8-N9 178°; P6-C8-N9-C10 -178°	0.98
4	C1-C2-N4-C5 179°; C2-N4-C5-P6 -101°; N4-C5-P6-C7 174°; C5-P6-C8-N9 180°; P6-C8-N9-C10 175°	1.03
5	C1-C2-N4-C5 174°; C2-N4-C5-P6 -103°; N4-C5-P6-C7 -179°; C5-P6-C8-N9 -166°; P6-C8-N9-C10 84°	1.67